Geometry and vibrations, computed (isolated molecules, Å, at the energy minimum)

**C=C[C@H](C=O)S(C)(=O)=O, C5H8O3S**

17
C5H8O3S
C -1.7618 1.6033 0.5412
C -0.8044 0.7508 0.9011
C -0.6344 -0.5943 0.2725
C 0.0747 -1.6023 1.1619
O 0.8518 -1.2698 2.0218
S 0.3030 -0.5199 -1.2742
C 1.7594 0.3725 -0.8373
O 0.6675 -1.8724 -1.5873
O -0.4497 0.2575 -2.2099
H -2.4694 1.3616 -0.2401
H -1.8505 2.5687 1.0169
H -0.0912 0.9999 1.6756
H -1.5813 -1.0103 -0.0789
H -0.1367 -2.6592 0.9525
H 1.4863 1.3970 -0.6042
H 2.3967 0.3334 -1.7176
H 2.2399 -0.1166 0.0059

Harmonic vibrations (cm^-1): 60, 74, 78, 189, 193, 202, 236, 301, 321, 374, 397, 455, 503, 593, 709, 728, 807, 891, 961, 968, 978, 988, 1026, 1045, 1154, 1182, 1220, 1290, 1322, 1353, 1378, 1416, 1457, 1462, 1466, 1686, 1769, 3011, 3064, 3072, 3153, 3171, 3182, 3188, 3249
Zero-point energy: 3.492 eV
Entropy at 298.15 K (vibrations below 60 cm^-1 counted as 60): 416.0 J/(mol K)
Rotational constants (GHz): 1.707, 1.450, 1.010

**C=C[C@H](C=O)[S@](C)=O, C5H8O2S**

16
C5H8O2S
C 0.2500 0.9709 -2.5947
C 0.2751 1.1093 -1.2704
C -0.2115 0.0596 -0.3259
C -1.3122 0.5704 0.5715
O -2.2630 -0.1033 0.8879
S 1.2247 -0.4376 0.7246
C 0.3869 -1.6846 1.7065
O 1.5062 0.7082 1.6201
H -0.1360 0.0739 -3.0601
H 0.6145 1.7532 -3.2437
H 0.6656 2.0132 -0.8176
H -0.5460 -0.8415 -0.8409
H -1.1871 1.5983 0.9423
H 0.0294 -2.4763 1.0505
H 1.1389 -2.0736 2.3885
H -0.4354 -1.2401 2.2613

Harmonic vibrations (cm^-1): 40, 66, 97, 159, 203, 226, 251, 292, 335, 379, 486, 515, 604, 693, 722, 938, 950, 953, 967, 1010, 1025, 1069, 1118, 1158, 1192, 1248, 1322, 1341, 1419, 1450, 1463, 1471, 1688, 1763, 2990, 3050, 3089, 3149, 3155, 3165, 3168, 3245
Zero-point energy: 3.324 eV
Entropy at 298.15 K (vibrations below 60 cm^-1 counted as 60): 406.5 J/(mol K)
Rotational constants (GHz): 2.069, 1.492, 1.073

**C=C[C@H](C=O)[Si](C)(C)C, C7H14OSi**

23
C7H14OSi
C -1.3117 -1.6970 -1.9678
C -0.1291 -1.1717 -1.6448
C 0.0760 0.2392 -1.1999
C 1.3881 0.8134 -1.6156
O 2.3921 0.1663 -1.8151
Si 0.0066 0.3137 0.7178
C 1.1979 -0.9525 1.3802
C -1.7443 -0.0566 1.2325
C 0.4928 2.0301 1.2709
H -2.2198 -1.1081 -1.9403
H -1.3973 -2.7283 -2.2766
H 0.7654 -1.7809 -1.6853
H -0.7277 0.8960 -1.5450
H 1.4167 1.9157 -1.6886
H 2.1952 -0.8032 0.9644
H 0.8761 -1.9626 1.1264
H 1.2685 -0.8847 2.4667
H -1.8280 -0.0568 2.3204
H -2.4368 0.6924 0.8457
H -2.0616 -1.0336 0.8687
H 1.5260 2.2592 1.0072
H -0.1471 2.7920 0.8233
H 0.4023 2.1179 2.3547

Harmonic vibrations (cm^-1): 45, 81, 88, 140, 150, 158, 169, 178, 196, 204, 220, 234, 275, 305, 392, 549, 641, 682, 686, 702, 715, 735, 766, 780, 863, 867, 874, 902, 921, 969, 1029, 1037, 1108, 1176, 1288, 1292, 1297, 1299, 1323, 1420, 1456, 1460, 1461, 1462, 1467, 1472, 1478, 1681, 1753, 2922, 3027, 3030, 3031, 3045, 3109, 3111, 3113, 3115, 3120, 3123, 3141, 3176, 3236
Zero-point energy: 5.191 eV
Entropy at 298.15 K (vibrations below 60 cm^-1 counted as 60): 467.2 J/(mol K)
Rotational constants (GHz): 1.474, 1.216, 0.880

**C=C[C@H](C=O)c1ccc(C#N)cc1, C11H9NO**

22
C11H9NO
C 1.2858 -0.0896 -2.4453
C 0.0069 -0.4498 -2.5193
C -0.8878 -0.7175 -1.3405
C -2.2554 -0.0754 -1.5161
O -2.5803 0.5925 -2.4643
C -0.3149 -0.2983 -0.0092
C 0.1338 -1.2435 0.9100
C 0.6709 -0.8505 2.1286
C 0.7571 0.5067 2.4369
C 1.3084 0.9210 3.6949
N 1.7536 1.2562 4.7100
C 0.3067 1.4643 1.5253
C -0.2232 1.0582 0.3109
H 1.7854 0.0611 -1.4982
H 1.8644 0.0679 -3.3434
H -0.4624 -0.5756 -3.4867
H -1.0913 -1.7950 -1.2892
H -2.9590 -0.2647 -0.6859
H 0.0672 -2.2962 0.6699
H 1.0206 -1.5845 2.8394
H 0.3753 2.5132 1.7735
H -0.5616 1.7996 -0.4012

Harmonic vibrations (cm^-1): 36, 53, 66, 94, 133, 147, 208, 229, 293, 330, 405, 408, 476, 529, 551, 553, 582, 652, 704, 748, 759, 804, 852, 858, 904, 951, 976, 992, 994, 1016, 1042, 1072, 1093, 1129, 1200, 1211, 1222, 1276, 1301, 1321, 1336, 1356, 1417, 1445, 1456, 1547, 1612, 1660, 1692, 1780, 2282, 2934, 2997, 3152, 3179, 3183, 3185, 3211, 3211, 3244
Zero-point energy: 4.590 eV
Entropy at 298.15 K (vibrations below 60 cm^-1 counted as 60): 457.7 J/(mol K)
Rotational constants (GHz): 1.907, 0.414, 0.396